# Calculated effects of one substituent (gas phase, 298.15 K, machine-learned potential, ±2 kJ/mol)

## Bond dissociation enthalpy

| substituent | molecule | product | bond dissociation enthalpy (kJ/mol) |
| --- | --- | --- | --- |
| acetyl | CC(=O)CCCCCCN | CC(=O)[CH]CCCCCN + [H] | 383.7 |
| dimethylamino | CN(C)CCCCCCN | CN(C)[CH]CCCCCN + [H] | 386.3 |
| fluoro | NCCCCCCF | NCCCCC[CH]F + [H] | 415.9 |
| hydroxy | NCCCCCCO | NCCCCC[CH]O + [H] | 392.0 |
| hydroxymethyl | NCCCCCCCO | NCCCCC[CH]CO + [H] | 415.4 |

| substituent | molecule | product | bond dissociation enthalpy (kJ/mol) |
| --- | --- | --- | --- |
| fluoro | O=S(=O)(NCCO)c1cccc(F)c1 | O=S(=O)([N]CCO)c1cccc(F)c1 + [H] | 426.4 |
| cyano | N#Cc1cccc(S(=O)(=O)NCCO)c1 | N#Cc1cccc(S(=O)(=O)[N]CCO)c1 + [H] | 424.5 |
| ethyl | CCc1cccc(S(=O)(=O)NCCO)c1 | CCc1cccc(S(=O)(=O)[N]CCO)c1 + [H] | 424.8 |
| carbamoyl | NC(=O)c1cccc(S(=O)(=O)NCCO)c1 | NC(=O)c1cccc(S(=O)(=O)[N]CCO)c1 + [H] | 424.9 |
| mercapto | O=S(=O)(NCCO)c1cccc(S)c1 | O=S(=O)([N]CCO)c1cccc(S)c1 + [H] | 423.5 |

## Deprotonation enthalpy

| substituent | molecule | product | deprotonation enthalpy (kJ/mol) |
| --- | --- | --- | --- |
| trifluoromethyl | NC(C(=O)OCC=O)C(F)(F)F | [NH-]C(C(=O)OCC=O)C(F)(F)F | 1543.9 |
| vinyl | C=CC(N)C(=O)OCC=O | C=CC([NH-])C(=O)OCC=O | 1582.5 |
| benzyl | NC(Cc1ccccc1)C(=O)OCC=O | [NH-]C(Cc1ccccc1)C(=O)OCC=O | 1574.8 |
| cyano | N#CC(N)C(=O)OCC=O | N#CC([NH-])C(=O)OCC=O | 1523.3 |
| acetamido | CC(=O)NC(N)C(=O)OCC=O | CC(=O)NC([NH-])C(=O)OCC=O | 1540.9 |